Heats of reaction (calculated, gas phase, 298.15 K, ±3 kJ/mol)

| reaction | heat of reaction (kJ/mol) | Gibbs energy of reaction (kJ/mol) |
| --- | --- | --- |
| CP(C)C(C=O)C=C[N+](=O)[O-] + ClCl (chlorine) -> CP(C)C(Cl)(C=O)C=C[N+](=O)[O-] + Cl (hydrogen chloride) | -111.4 | -106.7 |
| CP(C)C(C=O)C=C[N+](=O)[O-] + [H][H] (hydrogen) -> CP(C)C(C=O)CC[N+](=O)[O-] | -127.3 | -89.5 |
| CP(C)C=CCC=O + CO (methanol) -> COC(O)CC=CP(C)C | -57.9 | -1.9 |
| CP(C)C=CCC=O + ClCl (chlorine) -> CP(C)C=CC(Cl)C=O + Cl (hydrogen chloride) | -116.0 | -112.7 |
| CS(=O)(=O)C(C=O)C=CCc1ccccc1 + CN (methylamine) -> CN=CC(C=CCc1ccccc1)S(C)(=O)=O + O (water) | -23.6 | -16.7 |
| CS(=O)(=O)C(C=O)C=CCc1ccccc1 + ClCl (chlorine) -> O=CC(C=CCc1ccccc1)S(=O)(=O)CCl + Cl (hydrogen chloride) | -91.7 | -87.7 |
| CS(=O)(=O)C(C=O)C=Cc1ccc(F)cc1 + O[N+](=O)[O-] (nitric acid) -> CS(=O)(=O)C(C=O)C=Cc1ccc(F)c([N+](=O)[O-])c1 + O (water) | -94.3 | -87.3 |
| CS(=O)(=O)C(C=O)C=Cc1ccc(F)cc1 + C=CC=C (1,3-butadiene) -> CS(=O)(=O)C(C=O)C1CC=CCC1c1ccc(F)cc1 | -154.2 | -89.1 |
| CS(=O)C(C=O)C=CC#N + Cl (hydrogen chloride) -> CS(=O)C(C=O)CC(Cl)C#N | -32.7 | 12.5 |
| CS(=O)C(C=O)C=CC#N + CO (methanol) -> COC(O)C(C=CC#N)S(C)=O | -66.2 | -9.1 |
| CS(=O)C(C=O)C=CC(N)=O + Cl (hydrogen chloride) -> CS(=O)C(C=O)C(Cl)CC(N)=O | -43.9 | -3.0 |
| CS(=O)C(C=O)C=CC(N)=O + O (water) -> CS(=O)C(C=CC(N)=O)C(O)O | -31.6 | 13.7 |
| CS(=O)C(C=O)C=CCC(=O)O + BrBr (bromine) -> CS(=O)C(C=O)C(Br)C(Br)CC(=O)O | -95.5 | -48.6 |
| CS(=O)C(C=O)C=CCC(=O)O + C=CC=C (1,3-butadiene) -> CS(=O)C(C=O)C1CC=CCC1CC(=O)O | -151.3 | -90.6 |
| CS(=O)C=CCC=O + C (methane) -> C=CS(C)=O + CCC=O (propanal) | 14.2 | 6.3 |
| CS(=O)C=CCC=O + O (water) -> CS(=O)C=CCC(O)O | -36.7 | 11.6 |
| CSC(C=O)C=CC#N + CN (methylamine) -> CN=CC(C=CC#N)SC + O (water) | -21.4 | -17.1 |
| CSC(C=O)C=CC#N + BrBr (bromine) -> CSC(C=O)C(Br)C(Br)C#N | -82.4 | -32.0 |
| CSC(C=O)C=CC(C)C + O (water) -> CSC(C=CC(C)C)C(O)O | -36.0 | 13.1 |
| CSC(C=O)C=CC(C)C + C#N (hydrogen cyanide) -> CSC(C=CC(C)C)C(O)C#N | -57.3 | -11.3 |
| CSC(C=O)C=CC(F)F + C (methane) -> CC=CC(C=O)SC + FCF | 23.4 | 14.4 |
| CSC(C=O)C=CC(F)F + OO (hydrogen peroxide) -> CSC(C=CC(F)F)C(=O)O + O (water) | -361.4 | -356.1 |
| CSC(C=O)C=Cc1ccc(C(F)(F)F)cc1 + O (water) -> CSC(C=Cc1ccc(C(F)(F)F)cc1)C(O)O | -35.3 | 15.0 |
| CSC(C=O)C=Cc1ccc(C(F)(F)F)cc1 + C=CC=C (1,3-butadiene) -> CSC(C=O)C1CC=CCC1c1ccc(C(F)(F)F)cc1 | -158.4 | -93.6 |